Calculated electron affinities of radicals (isolated molecules, 298.15 K, from a machine-learned potential, ±0.5 kcal/mol):

radical,anion,electron affinity (kcal/mol)
CS(=O)(=O)[CH]C(O)C(F)(F)F,CS(=O)(=O)[CH-]C(O)C(F)(F)F,66.1
[CH2]S(=O)(=O)CC(O)C(F)(F)F,[CH2-]S(=O)(=O)CC(O)C(F)(F)F,67.7
CS(=O)(=O)CC([O])C(F)(F)F,CS(=O)(=O)CC([O-])C(F)(F)F,81.5